## Isomers, calculated (gas phase, 298.15 K)

### C8H9NO3S (±0.02 eV)

| isomer | enthalpy above the lowest of these (eV) |
| --- | --- |
| CC(=O)N[C@H](C(=O)O)c1cccs1 | 0.000 |
| NC(=O)CC(=O)[C@H](O)c1cccs1 | 0.549 |
| O=C(OCS)OCc1ccncc1 | 0.865 |
| CS(=O)(=O)CC(=O)c1ccncc1 | 1.398 |
| COC(=O)C/C(=N\O)c1cccs1 | 2.284 |
| C=C/C=C(\CC#N)C(=O)S(C)(=O)=O | 2.718 |

### C13H23NO4S (±0.013 eV)

| isomer | enthalpy above the lowest of these (eV) |
| --- | --- |
| COC(C)(C)[C@]1(C(C)=O)[C@@]2(O)CNS[C@H]2[C@]1(C)OC | 0.000 |
| COC(C)(C)[C@]1(C(C)=O)[C@](C)(OC)[C@@H]2SNC[C@@]21O | 0.194 |
| COC(C)(C)[C@]1(C(C)=O)[C@]2(O)CNS[C@@H]2[C@@]1(C)OC | 0.308 |
| COC(C)(C)[C@]1(C(C)=O)[C@@]2(O)CNS[C@@H]2[C@]1(C)OC | 1.215 |

### C9H12N2S (±0.02 eV)

| isomer | enthalpy above the lowest of these (eV) |
| --- | --- |
| CSCC(=N)c1ccc(N)cc1 | 0.000 |
| C/N=C(\Cc1ccncc1)SC | 0.466 |
| C=C(S)[C@H]1CCc2cn[nH]c2C1 | 0.661 |

### C9H11NO (±0.009 eV)

| isomer | enthalpy above the lowest of these (eV) |
| --- | --- |
| OC/C=N/Cc1ccccc1 | 0.000 |
| OC/C=N\Cc1ccccc1 | 0.297 |

### C10H15N3O3S (±0.03 eV)

| isomer | enthalpy above the lowest of these (eV) |
| --- | --- |
| CN(C)c1cccc(S(=O)(=O)NCC(N)=O)c1 | 0.000 |
| CS(=O)(=O)[C@H](O)c1cnc2c(n1)CCCCN2 | 0.150 |
| COC(=O)C1(COc2nnsn2)CCCCC1 | 0.583 |
| O=S(=O)(NC1CCC1)[C@H]1CCc2ocnc2N1 | 1.285 |
| C=C[C@]1(S(C)(=O)=O)CNc2nc(OCC)[nH]c21 | 1.429 |
| CS(=O)(=O)CCOC1(/C=C/n2ccnn2)CC1 | 3.124 |

### C6H8F2O4S (±0.01 eV)

| isomer | enthalpy above the lowest of these (eV) |
| --- | --- |
| CS(=O)(=O)[C@H](O)/C=C/C(=O)C(F)F | 0.000 |
| CS(=O)(=O)[C@H](O)/C=C\C(=O)C(F)F | 0.093 |

### C14H17NO3 (±0.03 eV)

| isomer | enthalpy above the lowest of these (eV) |
| --- | --- |
| C=C[C@H](CC(=O)O)N/C=C/c1ccc(OC)cc1 | 0.000 |
| COC(Cc1ccco1)(OC)c1ccc(N)cc1 | 0.163 |
| C=C[C@H](N/C=C/c1ccc(OC)cc1)C(=O)OC | 0.533 |
| CC(C)(C)CC(=O)/C=C/c1ccc([N+](=O)[O-])cc1 | 1.852 |
| CC(C)(C)/C=C/C(=O)Cc1ccc([N+](=O)[O-])cc1 | 1.891 |
| CC(C)(C)[C@H](C=O)/C=C/c1ccc([N+](=O)[O-])cc1 | 2.163 |

### C15H18O (±0.011 eV)

| isomer | enthalpy above the lowest of these (eV) |
| --- | --- |
| O=C[C@H](/C=C\C1CCC1)Cc1ccccc1 | 0.000 |
| O=C[C@H](/C=C/C1CCC1)Cc1ccccc1 | 0.007 |